# Computed enthalpies of homolysis (isolated molecules, 298.15 K, ±2 kJ/mol)

## N#Cc1csc(C(F)(F)F)n1

| bond | radicals formed | enthalpy of homolysis (kJ/mol) |
| --- | --- | --- |
| C-C | [C]#N + FC(F)(F)c1n[c]cs1 | 549.0 |
| C-C | N#Cc1cs[c]n1 + F[C](F)F | 435.8 |
| C-F | N#Cc1csc([C](F)F)n1 + [F] | 484.2 |
| C-H | N#Cc1[c]sc(C(F)(F)F)n1 + [H] | 503.5 |

## N#Cc1csc(C(N)=O)n1

| bond | radicals formed | enthalpy of homolysis (kJ/mol) |
| --- | --- | --- |
| C-C | [C]#N + NC(=O)c1n[c]cs1 | 555.2 |
| C-C | N#Cc1cs[c]n1 + N[C]=O | 433.6 |
| C-N | N#Cc1csc([C]=O)n1 + [NH2] | 440.3 |
| C-H | N#Cc1[c]sc(C(N)=O)n1 + [H] | 502.4 |
| N-H | N#Cc1csc(C([NH])=O)n1 + [H] | 491.1 |

## N#Cc1csc(C2CC2)n1

| bond | radicals formed | enthalpy of homolysis (kJ/mol) |
| --- | --- | --- |
| C-C | [C]#N + [c]1csc(C2CC2)n1 | 558.2 |
| C-C | N#Cc1cs[c]n1 + [CH]1CC1 | 488.4 |
| C-H | N#Cc1[c]sc(C2CC2)n1 + [H] | 501.6 |
| C-H | N#Cc1csc([C]2CC2)n1 + [H] | 416.3 |
| C-H | N#Cc1csc(C2[CH]C2)n1 + [H] | 456.9 |